# Calculated proton affinities (isolated molecules, 298.15 K, from a machine-learned potential, ±0.5 kcal/mol)

## c1cnc2c(c1)NCN2

ion formed,atom,proton affinity (kcal/mol)
c1c[nH+]c2c(c1)NCN2,N,231.7
c1cnc2c(c1)NC[NH2+]2,N,213.8
c1cnc2c(c1)[NH2+]CN2,N,211.5

## c1cnc2c(c1)NCO2

ion formed,atom,proton affinity (kcal/mol)
c1c[nH+]c2c(c1)NCO2,N,224.9
c1cnc2c(c1)[NH2+]CO2,N,204.2
c1cnc2c(c1)NC[OH+]2,O,181.7

## c1cnc2c(c1)OCC2

ion formed,atom,proton affinity (kcal/mol)
c1c[nH+]c2c(c1)OCC2,N,224.6
c1cnc2c(c1)[OH+]CC2,O,183.2

## c1cnc2c(c1)SCC2

ion formed,atom,proton affinity (kcal/mol)
c1c[nH+]c2c(c1)SCC2,N,224.6
c1cnc2c(c1)[SH+]CC2,S,196.2

## c1cnc2c(n1)CC2

ion formed,atom,proton affinity (kcal/mol)
c1c[nH+]c2c(n1)CC2,N,214.0

## c1cnc2c(n1)CCC2

ion formed,atom,proton affinity (kcal/mol)
c1c[nH+]c2c(n1)CCC2,N,217.6

## c1cnc2c(n1)CCNC1CNC21

ion formed,atom,proton affinity (kcal/mol)
c1cnc2c(n1)CCNC1C[NH2+]C21,N,231.0
c1c[nH+]c2c(n1)CCNC1CNC21,N,228.4
c1cnc2c(n1)CC[NH2+]C1CNC21,N,223.6
c1c[nH+]c2c(n1)C1NCC1NCC2,N,217.1

## c1cnc2c(n1)CCO2

ion formed,atom,proton affinity (kcal/mol)
c1c[nH+]c2c(n1)CCO2,N,216.2
c1c[nH+]c2c(n1)OCC2,N,213.4
c1cnc2c(n1)CC[OH+]2,O,180.9